Enthalpies of isomers of C5H7NO5 (calculated, isolated molecules, 298.15 K, ±2 kJ/mol)

isomer: ΔH relative to the lowest isomer listed (kJ/mol)
- CO[C@H]1C[C@H]([N+](=O)[O-])OC1=O: 40
- CO[C@H]1C[C@H]([N+](=O)[O-])C(=O)O1: 18
- COC(=O)CCC(=O)[N+](=O)[O-]: 1
- O=C1O[C@H](CO)C[C@H]1[N+](=O)[O-]: 0